Computed geometry (gas phase, Å, at the energy minimum)

NC(=O)/C=C/C(=O)C[N+](=O)[O-], C5H6N2O4

Rotational constants (GHz): 3.804, 0.398, 0.382

17
NC(=O)/C=C/C(=O)C[N+](=O)[O-] C5H6N2O4
H 0.7631 -0.2627 -1.2186
O 2.4024 2.3296 2.5099
O 2.7712 0.2675 3.0927
N 2.4549 1.1312 2.2924
C 2.0636 0.6761 0.9381
C -1.7041 -0.8942 -1.8908
C 0.0721 -0.1122 -0.3981
H -3.6323 -0.9951 -1.1495
H 2.6275 -0.2255 0.7123
C -1.2221 -0.3820 -0.5740
O -0.9574 -1.0792 -2.8320
H 2.3055 1.4684 0.2338
O -0.1331 0.5546 1.8720
C 0.5710 0.3864 0.9064
H -3.4256 -1.4981 -2.7934
H -1.9185 -0.2329 0.2422
N -3.0380 -1.1319 -1.9434

O=C(N[C@@H]1NCCS1)c1ccsc1, C8H10N2OS2

Rotational constants (GHz): 1.717, 0.278, 0.260

23
O=C(N[C@@H]1NCCS1)c1ccsc1 C8H10N2OS2
H -2.2712 3.1475 0.3031
H 1.8298 1.1897 -1.0127
C 2.7657 -1.9525 -0.9776
C 1.7397 -0.0751 0.5518
N 2.2728 0.3251 -0.7251
S -4.2974 1.8288 0.6839
S 2.3116 -1.7851 0.7810
C -0.3988 1.1054 0.5404
C -2.6379 2.1565 0.5094
C 2.0926 -0.7736 -1.6611
H 3.8469 -1.8896 -1.0667
C -2.6739 -0.1239 0.9308
C -1.8761 1.0285 0.6630
C -4.0064 0.1663 0.9695
H -0.1990 -0.9396 0.7513
O 0.1818 2.1666 0.3486
H 2.1340 0.5728 1.3302
H 2.5736 -0.5348 -2.6076
H -4.8260 -0.5070 1.1533
N 0.2797 -0.0651 0.6371
H 1.0380 -1.0084 -1.8511
H -2.2941 -1.1209 1.0967
H 2.4145 -2.9115 -1.3484

CO[C@@]12CC[C@@H]1[C@@H](Cl)[C@@](C)([Si](C)(C)C)S2, C11H21ClOSSi

Rotational constants (GHz): 0.577, 0.430, 0.338

36
CO[C@@]12CC[C@@H]1[C@@H](Cl)[C@@](C)([Si](C)(C)C)S2 C11H21ClOSSi
H -0.8099 3.8360 -0.4155
H -1.6601 -1.7361 -2.2973
C -0.3684 -0.8911 -0.7786
H 1.9655 -3.1829 -0.5745
C 0.3636 0.0123 -1.7738
C 1.3280 -3.2218 0.3088
C -0.0576 2.5769 -2.0666
H -0.0719 -2.2854 2.9714
Si 0.6383 -1.5347 0.7375
H -1.9303 1.5547 2.1223
H -1.6353 3.2528 1.6756
H -0.5189 2.2229 -2.9858
H -0.2122 -2.6989 -1.9493
C -0.6288 1.6765 -0.1745
Cl 1.9481 -0.6710 -2.2969
H 2.8098 -0.3632 0.4591
H 1.9333 -3.5824 1.1432
H -1.4521 -2.2677 1.8715
H 2.5379 -0.8902 2.1189
O -0.1529 1.9076 1.1198
C -1.0795 2.9323 -0.9591
H -2.1246 2.9762 -1.2521
H -0.2230 0.0471 -2.6921
S -1.7416 0.2385 -0.3043
C -0.9938 -2.0832 -1.5049
C 0.4984 1.4176 -1.1984
H -0.6835 2.4996 2.9738
H 0.6544 3.3608 -2.3073
H 1.7277 0.5602 1.5186
C 2.0599 -0.4390 1.2458
H -1.5719 -2.7103 -0.8257
H 1.4833 1.5985 -0.7747
H -0.8575 -0.7569 2.5539
C -1.1651 2.3271 2.0161
H 0.5415 -3.9555 0.1308
C -0.5507 -1.7272 2.1644

CO[C@@]12CC[C@@H]1[C@@H](Cl)[C@](C)([Si](C)(C)C)S2, C11H21ClOSSi

Rotational constants (GHz): 0.636, 0.355, 0.297

36
CO[C@@]12CC[C@@H]1[C@@H](Cl)[C@](C)([Si](C)(C)C)S2 C11H21ClOSSi
H 0.7265 -1.2831 3.6763
H 1.3343 -1.0126 -0.9698
H -1.8205 4.3120 -0.7850
H 1.2867 -3.2111 -0.0769
S -1.1876 0.2251 -0.5580
H -2.1628 -1.0698 2.6265
H -0.9553 0.7960 -3.4205
H 0.4028 1.9767 1.2116
H 1.2608 -0.2570 -3.0531
H 1.9960 1.3133 -3.4112
H 0.8059 -3.0103 3.3391
H -0.6183 1.0123 2.2727
C 1.2256 0.8085 -2.8358
H -1.9911 3.2983 -2.2342
C 0.1861 -0.1067 0.6084
Si -0.1320 -1.8129 1.4083
C -1.9220 -1.8810 1.9376
C 1.3622 -0.0993 -0.3803
Cl 2.9670 -0.1430 0.4363
H -0.3304 -2.9960 -0.7636
C 0.2879 0.9940 1.6672
C 1.2339 1.1047 -1.3125
H 1.1393 0.8117 2.3226
H -2.5969 -1.8059 1.0846
C -0.1932 1.4158 -2.9564
C 0.9604 -2.0197 2.9070
H 1.8800 1.9280 -1.0170
H -2.5143 2.6780 -0.6491
H -2.1288 -2.8229 2.4491
H -0.0730 -4.1266 0.5655
H 2.0151 -1.9209 2.6515
C 0.2236 -3.1567 0.1624
C -0.2393 1.5406 -1.4144
C -1.7750 3.2957 -1.1629
O -0.4653 2.8226 -0.9087
H -0.1881 2.4022 -3.4171

CO[C@@]12CC[C@@H]1[C@H](Cl)[C@@](C)([Si](C)(C)C)S2, C11H21ClOSSi

Rotational constants (GHz): 0.610, 0.378, 0.313

36
CO[C@@]12CC[C@@H]1[C@H](Cl)[C@@](C)([Si](C)(C)C)S2 C11H21ClOSSi
H 1.5171 2.4522 -2.5819
H -3.0820 0.9149 -0.1621
C -0.8932 0.7535 -1.8099
H 2.2492 -1.7015 -1.9044
H -3.7081 -1.8290 1.0308
O -1.4734 -2.3111 1.9309
S -0.2648 -1.5037 -0.3327
H -1.9287 0.4285 -1.7400
C 2.3351 -0.6797 -2.2746
C -0.0514 0.2945 -0.6143
H -0.8723 1.8391 -1.9025
Si 1.8054 0.5667 -0.9886
C -1.5895 -1.3421 0.9385
H 1.7394 -0.6007 -3.1849
H -0.2120 -1.2346 3.1848
H 2.5550 -0.6119 1.0626
H 3.8667 0.3084 0.3276
C -1.6426 0.1539 1.3533
C -3.0301 -1.2544 0.4038
H -3.1530 -1.5443 -0.6357
Cl -0.7489 2.6534 0.6906
H -3.8154 0.5799 1.4026
H -0.4863 0.3254 -2.7262
H 0.3816 0.7649 1.4388
C -0.3017 -2.2213 2.7226
H 2.6498 1.1430 1.2843
H -1.6676 0.2881 2.4337
C 2.8034 0.3305 0.5726
C 2.0693 2.2908 -1.6554
H 3.3777 -0.5070 -2.5479
H 1.7535 3.0484 -0.9386
H 0.5917 -2.4181 2.1302
C -0.4565 0.8821 0.7538
C -3.0429 0.2664 0.7066
H 3.1285 2.4455 -1.8700
H -0.4028 -2.9707 3.5014